## Length of the C=O bond by substituent, computed (gas phase)

substituent: molecule; length of the C=O bond (Å)
carboxy: O=C(O)COC(=O)NCc1ccccc1; 1.208
ethynyl: C#CCOC(=O)NCc1ccccc1; 1.210
tert-butyl: CC(C)(C)COC(=O)NCc1ccccc1; 1.211
H: COC(=O)NCc1ccccc1; 1.211
phenyl: O=C(NCc1ccccc1)OCc1ccccc1; 1.211
methyl: CCOC(=O)NCc1ccccc1; 1.211
isopropyl: CC(C)COC(=O)NCc1ccccc1; 1.211
cyclopropyl: O=C(NCc1ccccc1)OCC1CC1; 1.211
dimethylamino: CN(C)COC(=O)NCc1ccccc1; 1.212
amino: NCOC(=O)NCc1ccccc1; 1.213
acetamido: CC(=O)NCOC(=O)NCc1ccccc1; 1.214
hydroxy: O=C(NCc1ccccc1)OCO; 1.217